Bonds broken and formed, computed (gas phase, 298.15 K, bond dissociation enthalpies in kJ/mol, ±2 kJ/mol)

[SiH3]CC=Cc1ccncc1 + CCl -> C[SiH3] + ClCC=Cc1ccncc1: ΔH -9 kJ/mol
  broken: Si-C in [SiH3]CC=Cc1ccncc1 285, C-Cl in CCl 350
  formed: Si-C in C[SiH3] 372, C-Cl in ClCC=Cc1ccncc1 272